Conformers of CP(C)[C@H]1CCC[C@H](/C=C\C[P@@](CS)c2nnn[nH]2)C1, computed (isolated molecules, atoms numbered as in the SMILES, hydrogens last, from a machine-learned potential, ±0.1 kcal/mol):

conformer	shape	relative energy (kcal/mol)
1	C1-P2-C4-C5 66°; C7-C8-C9-C10 146°; C9-C10-C11-P12 -78°; C10-C11-P12-C13 -171°; C11-P12-C13-S14 -68°; P2 on C4 axial; C9 on C8 equatorial	0.00
2	C1-P2-C4-C5 178°; C7-C8-C9-C10 153°; C9-C10-C11-P12 -110°; C10-C11-P12-C13 76°; C11-P12-C13-S14 175°; P2 on C4 equatorial; C9 on C8 axial	1.59
3	C1-P2-C4-C5 161°; C7-C8-C9-C10 136°; C9-C10-C11-P12 -105°; C10-C11-P12-C13 70°; C11-P12-C13-S14 175°; P2 on C4 axial; C9 on C8 equatorial	2.20
4	C1-P2-C4-C5 68°; C7-C8-C9-C10 14°; C9-C10-C11-P12 -139°; C10-C11-P12-C13 73°; C11-P12-C13-S14 177°; P2 on C4 equatorial; C9 on C8 axial	4.63